Distorted molecules, calculated positions (Å), displacements from the relaxed shape (Å), forces (meV/Å, ±9) and work on the way back, half of force times distance (meV). Atoms in the order of the SMILES, hydrogens last

OB(O)CCCC(F)(F)F

| atom | x (Å) | y (Å) | z (Å) | dx (Å) | dy (Å) | dz (Å) | Fx (meV/Å) | Fy (meV/Å) | Fz (meV/Å) | work (meV) |
| --- | --- | --- | --- | --- | --- | --- | --- | --- | --- | --- |
| O1 | 1.643 | -0.463 | 1.310 | -0.054 | -0.012 | 0.003 | 5678 | 34 | -1990 | 156 |
| B2 | 0.467 | -0.586 | 1.737 | 0.004 | -0.090 | -0.159 | -1319 | 1591 | 8300 | 734 |
| O3 | 0.268 | -0.318 | 3.230 | 0.003 | 0.055 | -0.013 | 461 | -663 | -2103 | 4 |
| C4 | -0.777 | -0.742 | 1.050 | 0.023 | -0.016 | 0.061 | -4579 | -1921 | -5075 | 192 |
| C5 | -0.584 | -0.631 | -0.587 | -0.016 | -0.002 | -0.069 | 2195 | -1302 | 2538 | 104 |
| C6 | -0.271 | 0.813 | -0.856 | -0.034 | 0.019 | 0.087 | 398 | -865 | -4256 | 200 |
| C7 | -0.030 | 0.949 | -2.419 | 0.012 | 0.017 | 0.006 | -1350 | -1748 | 791 | 21 |
| F8 | 0.126 | 2.230 | -2.755 | -0.135 | 0.037 | 0.010 | 1223 | -692 | -324 | 97 |
| F9 | 0.981 | 0.035 | -2.828 | 0.030 | -0.121 | 0.051 | -1238 | 2684 | 499 | 168 |
| F10 | -1.120 | 0.539 | -3.136 | 0.023 | -0.059 | -0.022 | 709 | 178 | 533 | 3 |
| H11 | 2.365 | -0.370 | 1.964 | -0.071 | -0.035 | 0.060 | -952 | -67 | -754 | -12 |
| H12 | 1.078 | -0.191 | 3.753 | 0.019 | 0.076 | -0.016 | -490 | -125 | -529 | 5 |
| H13 | -1.603 | -0.056 | 1.376 | -0.011 | -0.018 | 0.077 | 877 | -689 | -158 | 5 |
| H14 | -1.177 | -1.802 | 1.093 | 0.008 | -0.081 | -0.141 | 377 | 1096 | 708 | 93 |
| H15 | 0.362 | -1.315 | -0.863 | 0.111 | -0.028 | -0.055 | -2187 | 1535 | 527 | 157 |
| H16 | -1.461 | -1.029 | -1.108 | -0.006 | -0.066 | -0.052 | 238 | 438 | 84 | 17 |
| H17 | -1.033 | 1.485 | -0.596 | 0.006 | 0.007 | 0.069 | -1443 | 720 | 151 | -3 |
| H18 | 0.604 | 1.254 | -0.476 | -0.078 | 0.118 | -0.007 | 1403 | -203 | 1058 | 70 |

Sum of the work: 2011 meV. Energy above the relaxed shape: 2093 meV

CC(O)(O)F

| atom | x (Å) | y (Å) | z (Å) | dx (Å) | dy (Å) | dz (Å) | Fx (meV/Å) | Fy (meV/Å) | Fz (meV/Å) | work (meV) |
| --- | --- | --- | --- | --- | --- | --- | --- | --- | --- | --- |
| C1 | -0.360 | 1.024 | -0.286 | -0.013 | -0.018 | -0.020 | 303 | 911 | 2542 | 36 |
| C2 | -0.036 | -0.357 | 0.230 | -0.032 | -0.004 | 0.050 | 966 | 112 | -2813 | 86 |
| O3 | 0.386 | -0.337 | 1.496 | -0.017 | -0.001 | 0.017 | 676 | -1568 | 696 | -1 |
| O4 | 0.996 | -0.961 | -0.583 | 0.015 | 0.013 | -0.011 | -373 | 335 | 1276 | 8 |
| F5 | -1.144 | -1.145 | 0.054 | 0.005 | -0.011 | -0.007 | -348 | -316 | 339 | 0 |
| H6 | 0.549 | 1.642 | -0.235 | 0.003 | -0.017 | -0.017 | -339 | -248 | 138 | 0 |
| H7 | -1.135 | 1.462 | 0.386 | -0.023 | 0.011 | 0.000 | 577 | -209 | -571 | 8 |
| H8 | -0.700 | 1.051 | -1.274 | 0.018 | 0.033 | 0.014 | -586 | -396 | -1395 | 22 |
| H9 | 0.796 | -1.232 | 1.651 | 0.012 | -0.034 | -0.021 | -571 | 1371 | -73 | 26 |
| H10 | 0.636 | -1.194 | -1.436 | 0.021 | -0.017 | 0.000 | -306 | 9 | -138 | 3 |

Sum of the work: 187 meV. Energy above the relaxed shape: 189 meV

COC/C(C#N)=N\O

| atom | x (Å) | y (Å) | z (Å) | dx (Å) | dy (Å) | dz (Å) | Fx (meV/Å) | Fy (meV/Å) | Fz (meV/Å) | work (meV) |
| --- | --- | --- | --- | --- | --- | --- | --- | --- | --- | --- |
| C1 | -1.704 | -0.067 | -1.209 | -0.105 | 0.011 | 0.083 | 7044 | 3920 | -5026 | 557 |
| O2 | -0.371 | -0.851 | -1.230 | 0.078 | 0.046 | -0.057 | -2604 | 718 | 2251 | 149 |
| C3 | 0.061 | -0.922 | 0.156 | -0.033 | -0.050 | 0.042 | 4803 | 1370 | -4318 | 204 |
| C4 | 0.919 | 0.425 | 0.349 | -0.010 | 0.060 | -0.019 | -287 | -1603 | 1674 | 63 |
| C5 | 1.228 | 1.216 | -0.898 | -0.019 | -0.026 | -0.173 | -2206 | -8581 | 11840 | 892 |
| N6 | 1.388 | 1.931 | -1.685 | -0.078 | -0.001 | -0.058 | 1916 | 7958 | -9307 | -191 |
| N7 | 1.370 | 0.729 | 1.562 | -0.051 | 0.027 | 0.059 | -654 | -355 | -2601 | 65 |
| O8 | 0.960 | -0.260 | 2.542 | -0.104 | -0.030 | 0.073 | 947 | 1680 | -814 | 104 |
| H9 | -1.441 | 1.095 | -1.071 | -0.067 | 0.126 | 0.008 | -703 | -2561 | 435 | 136 |
| H10 | -1.898 | -0.091 | -2.281 | 0.044 | 0.072 | 0.036 | -953 | -367 | 381 | 27 |
| H11 | -2.302 | -0.479 | -0.565 | 0.083 | -0.057 | 0.048 | -3571 | -2083 | 3310 | 9 |
| H12 | 0.792 | -1.779 | 0.187 | 0.054 | -0.034 | -0.033 | -749 | 855 | 223 | 38 |
| H13 | -0.649 | -1.025 | 0.871 | 0.030 | -0.093 | -0.016 | -2369 | -197 | 1945 | 42 |
| H14 | 1.479 | 0.163 | 3.253 | 0.008 | 0.037 | -0.010 | -613 | -756 | 4 | 16 |

Sum of the work: 2112 meV. Energy above the relaxed shape: 2114 meV

CO[C@H]1CCC[C@H](N[N+](=O)[O-])C1

| atom | x (Å) | y (Å) | z (Å) | dx (Å) | dy (Å) | dz (Å) | Fx (meV/Å) | Fy (meV/Å) | Fz (meV/Å) | work (meV) |
| --- | --- | --- | --- | --- | --- | --- | --- | --- | --- | --- |
| C1 | 2.714 | 0.976 | -1.921 | -0.049 | 0.080 | -0.032 | 4226 | -795 | -867 | 121 |
| O2 | 1.415 | 0.636 | -1.971 | 0.055 | -0.138 | -0.009 | -1655 | 403 | 1071 | 78 |
| C3 | 0.857 | 0.249 | -0.670 | 0.090 | -0.079 | 0.088 | -7067 | 9902 | -6013 | 974 |
| C4 | 0.770 | 1.416 | 0.340 | -0.004 | 0.032 | 0.001 | 4224 | -3521 | 709 | 64 |
| C5 | 0.048 | 0.855 | 1.530 | 0.040 | -0.034 | -0.034 | -843 | 2292 | 3454 | 115 |
| C6 | -1.435 | 0.488 | 1.180 | -0.011 | -0.027 | -0.026 | 398 | 3236 | 647 | 54 |
| C7 | -1.459 | -0.496 | 0.100 | 0.014 | 0.025 | 0.013 | -2901 | 25 | -3179 | 41 |
| N8 | -0.878 | -1.728 | 0.510 | 0.037 | 0.076 | -0.023 | -5288 | 992 | 4667 | 114 |
| N9 | -1.747 | -2.689 | 1.107 | 0.019 | -0.007 | -0.058 | -2115 | -34 | 5520 | 180 |
| O10 | -2.773 | -2.242 | 1.831 | -0.016 | -0.024 | 0.130 | 3016 | -637 | -3480 | 243 |
| O11 | -1.363 | -3.870 | 1.317 | 0.062 | -0.015 | 0.155 | 15 | 2498 | -2002 | 173 |
| C12 | -0.687 | 0.125 | -1.235 | -0.027 | 0.183 | -0.118 | 1997 | -7061 | 4486 | 938 |
| H13 | 3.325 | 0.086 | -1.645 | 0.105 | 0.123 | -0.098 | -149 | 65 | 378 | 22 |
| H14 | 3.070 | 1.028 | -3.024 | -0.043 | -0.090 | -0.130 | -510 | 1105 | 1858 | 160 |
| H15 | 3.100 | 1.756 | -1.148 | 0.030 | 0.052 | 0.074 | -1066 | -553 | -1788 | 97 |
| H16 | 1.331 | -0.516 | -0.427 | 0.015 | 0.040 | -0.028 | 3541 | -7036 | 2814 | 154 |
| H17 | 0.386 | 2.275 | -0.060 | 0.078 | -0.014 | -0.001 | -1620 | 1837 | -1135 | 75 |
| H18 | 1.841 | 1.702 | 0.553 | 0.042 | 0.065 | -0.063 | -957 | -295 | 392 | 42 |
| H19 | 0.079 | 1.744 | 2.401 | 0.072 | 0.087 | 0.063 | -410 | -2272 | -2089 | 179 |
| H20 | 0.488 | -0.036 | 2.103 | -0.028 | -0.054 | 0.119 | -169 | 1167 | -1369 | 111 |
| H21 | -2.054 | 1.426 | 0.727 | -0.095 | 0.025 | -0.129 | 1426 | -1900 | 1546 | 191 |
| H22 | -1.815 | 0.126 | 2.134 | 0.144 | -0.009 | 0.060 | -801 | 39 | -393 | 70 |
| H23 | -2.606 | -0.731 | -0.145 | -0.095 | -0.046 | 0.067 | 2354 | 526 | 234 | 116 |
| H24 | -0.326 | -2.265 | 0.054 | 0.046 | 0.069 | 0.187 | 4941 | -3721 | -4524 | 438 |
| H25 | -0.684 | -0.788 | -1.902 | -0.035 | 0.034 | -0.006 | -171 | 1556 | -12 | -29 |
| H26 | -1.255 | 0.929 | -1.520 | -0.108 | 0.106 | 0.019 | -416 | 2180 | -928 | -129 |

Sum of the work: 4590 meV. Energy above the relaxed shape: 4680 meV

CSc1cccc(/C=C\OC(C)=O)c1

| atom | x (Å) | y (Å) | z (Å) | dx (Å) | dy (Å) | dz (Å) | Fx (meV/Å) | Fy (meV/Å) | Fz (meV/Å) | work (meV) |
| --- | --- | --- | --- | --- | --- | --- | --- | --- | --- | --- |
| C1 | -1.608 | 0.955 | -2.321 | 0.000 | 0.000 | 0.000 | 13 | 8 | 16 | 0 |
| S2 | -0.116 | 0.646 | -3.271 | 0.000 | 0.000 | 0.000 | 9 | 12 | -57 | 0 |
| C3 | 1.019 | 0.101 | -2.042 | 0.000 | 0.000 | 0.000 | 257 | -104 | 166 | 0 |
| C4 | 2.315 | -0.191 | -2.480 | 0.000 | 0.000 | 0.000 | 1637 | -527 | 366 | 0 |
| C5 | 3.345 | -0.646 | -1.598 | 0.081 | -0.017 | -0.027 | -6546 | 1466 | 2159 | 307 |
| C6 | 2.936 | -0.782 | -0.229 | 0.000 | 0.000 | 0.000 | 1179 | -107 | -1236 | 0 |
| C7 | 1.646 | -0.496 | 0.224 | 0.000 | 0.000 | 0.000 | 115 | 13 | -268 | 0 |
| C8 | 1.367 | -0.689 | 1.647 | 0.000 | 0.000 | 0.000 | 81 | -32 | 8 | 0 |
| C9 | 0.240 | -0.517 | 2.344 | 0.000 | 0.000 | 0.000 | 20 | -9 | 24 | 0 |
| O10 | -0.926 | -0.077 | 1.756 | 0.000 | 0.000 | 0.000 | -29 | 13 | -26 | 0 |
| C11 | -2.029 | 0.011 | 2.557 | 0.000 | 0.000 | 0.000 | -23 | -9 | 51 | 0 |
| C12 | -3.190 | 0.537 | 1.772 | 0.000 | 0.000 | 0.000 | 11 | 16 | 17 | 0 |
| O13 | -2.034 | -0.288 | 3.718 | 0.000 | 0.000 | 0.000 | 4 | 13 | -46 | 0 |
| C14 | 0.689 | -0.051 | -0.700 | 0.000 | 0.000 | 0.000 | -33 | 8 | -7 | 0 |
| H15 | -1.440 | 1.717 | -1.563 | 0.000 | 0.000 | 0.000 | -7 | -4 | -1 | 0 |
| H16 | -1.981 | 0.042 | -1.862 | 0.000 | 0.000 | 0.000 | -3 | -7 | 4 | 0 |
| H17 | -2.341 | 1.319 | -3.037 | 0.000 | 0.000 | 0.000 | 13 | -7 | 0 | 0 |
| H18 | 2.571 | -0.071 | -3.525 | 0.000 | 0.000 | 0.000 | -136 | 53 | -83 | 0 |
| H19 | 4.266 | -0.853 | -1.910 | 0.000 | 0.000 | 0.000 | 3519 | -787 | -1191 | 0 |
| H20 | 3.682 | -1.126 | 0.475 | 0.000 | 0.000 | 0.000 | -68 | -6 | 142 | 0 |
| H21 | 2.203 | -1.034 | 2.242 | 0.000 | 0.000 | 0.000 | -24 | 13 | -16 | 0 |
| H22 | 0.166 | -0.709 | 3.402 | 0.000 | 0.000 | 0.000 | 5 | 3 | -8 | 0 |
| H23 | -3.332 | -0.059 | 0.874 | 0.000 | 0.000 | 0.000 | -1 | -4 | -4 | 0 |
| H24 | -2.979 | 1.560 | 1.465 | 0.000 | 0.000 | 0.000 | -5 | -15 | -4 | 0 |
| H25 | -4.081 | 0.514 | 2.389 | 0.000 | 0.000 | 0.000 | 8 | 0 | -8 | 0 |
| H26 | -0.306 | 0.170 | -0.355 | 0.000 | 0.000 | 0.000 | 4 | -2 | 1 | 0 |

Sum of the work: 307 meV. Energy above the relaxed shape: 292 meV